**Enthalpies of isomers, computed (gas phase, 298.15 K)**

**C9H7ClN4O (±0.7 kcal/mol)**

{"isomer": "O=C(Nc1cccc(Cl)c1)c1nnc[nH]1", "delta_h_relative_to_the_lowest_isomer_listed_kcal_per_mol": 0.0}
{"isomer": "Nc1cc(Cl)cc(Oc2nccnn2)c1", "delta_h_relative_to_the_lowest_isomer_listed_kcal_per_mol": 36.3}
{"isomer": "Clc1ccc(COc2ccncn2)nn1", "delta_h_relative_to_the_lowest_isomer_listed_kcal_per_mol": 37.4}

**C10H13N3O3 (±0.7 kcal/mol)**

{"isomer": "NC[C@@H](CO)c1cccnc1C(=O)NC=O", "delta_h_relative_to_the_lowest_isomer_listed_kcal_per_mol": 0.0}
{"isomer": "CC(=O)NN[C@@H](C(=O)O)c1ccc(N)cc1", "delta_h_relative_to_the_lowest_isomer_listed_kcal_per_mol": 0.1}
{"isomer": "COc1ccc(NC(=O)NNC(C)=O)cc1", "delta_h_relative_to_the_lowest_isomer_listed_kcal_per_mol": 11.1}
{"isomer": "O=C(Nc1conn1)[C@@H]1CO[C@H]2CCC[C@H]21", "delta_h_relative_to_the_lowest_isomer_listed_kcal_per_mol": 42.7}
{"isomer": "CC(=O)Nc1cc([N+](=O)[O-])cc(C)c1CN", "delta_h_relative_to_the_lowest_isomer_listed_kcal_per_mol": 51.3}
{"isomer": "N[C@@H](Cc1ccccc1)C(=O)NC[N+](=O)[O-]", "delta_h_relative_to_the_lowest_isomer_listed_kcal_per_mol": 52.6}
{"isomer": "CN(C)c1cccc(C(=O)NC[N+](=O)[O-])c1", "delta_h_relative_to_the_lowest_isomer_listed_kcal_per_mol": 64.6}
{"isomer": "CN(C)CC(=O)Nc1cccc([N+](=O)[O-])c1", "delta_h_relative_to_the_lowest_isomer_listed_kcal_per_mol": 65.1}
{"isomer": "CN(C)CNC(=O)c1cccc([N+](=O)[O-])c1", "delta_h_relative_to_the_lowest_isomer_listed_kcal_per_mol": 66.8}
{"isomer": "N=C(CCN)OCc1ccc([N+](=O)[O-])cc1", "delta_h_relative_to_the_lowest_isomer_listed_kcal_per_mol": 75.7}
{"isomer": "CO/C(C[N+](=O)[O-])=N/Cc1ccc(N)cc1", "delta_h_relative_to_the_lowest_isomer_listed_kcal_per_mol": 81.2}
{"isomer": "O=[N+]([O-])[C@@H]1CCCC[C@@H]1Oc1cccnn1", "delta_h_relative_to_the_lowest_isomer_listed_kcal_per_mol": 86.5}

**C15H23N7 (±0.3 kcal/mol)**

{"isomer": "C[C@@H](CN(c1cccnc1)c1cn[nH]n1)[C@@H]1CC[C@@H](NN)C1", "delta_h_relative_to_the_lowest_isomer_listed_kcal_per_mol": 0.0}
{"isomer": "C[C@@H](CN(c1cccnc1)c1cn[nH]n1)[C@H]1CC[C@@H](NN)C1", "delta_h_relative_to_the_lowest_isomer_listed_kcal_per_mol": 0.1}
{"isomer": "C[C@@H](CN(c1cccnc1)c1cn[nH]n1)[C@@H]1CC[C@H](NN)C1", "delta_h_relative_to_the_lowest_isomer_listed_kcal_per_mol": 0.6}
{"isomer": "C[C@@H](CN(c1cccnc1)c1cn[nH]n1)[C@H]1CC[C@H](NN)C1", "delta_h_relative_to_the_lowest_isomer_listed_kcal_per_mol": 0.7}

**C13H20BN3O3S2 (±0.3 kcal/mol)**

{"isomer": "C=C[C@@H]1CCC[C@H]2O[C@@H](SCOB(O)c3cnsn3)[C@@H]2CN1", "delta_h_relative_to_the_lowest_isomer_listed_kcal_per_mol": 0.0}
{"isomer": "C=C[C@@H]1CCC[C@@H]2O[C@@H](SCOB(O)c3cnsn3)[C@@H]2CN1", "delta_h_relative_to_the_lowest_isomer_listed_kcal_per_mol": 1.6}
{"isomer": "C=C[C@@H]1CCC[C@@H]2O[C@H](SCOB(O)c3cnsn3)[C@@H]2CN1", "delta_h_relative_to_the_lowest_isomer_listed_kcal_per_mol": 3.2}
{"isomer": "C=C[C@@H]1CCC[C@@H]2O[C@@H](SCOB(O)c3cnsn3)[C@H]2CN1", "delta_h_relative_to_the_lowest_isomer_listed_kcal_per_mol": 4.9}